Relaxed molecules, calculated positions (Å). Atoms in the order of the SMILES, hydrogens last

C=CCN(C)/C=C\N:

Angles: C1–C2–C3 124°, C2–C3–N4 112°, C3–N4–C5 112°, C3–N4–C6 112°, C5–N4–C6 111°, N4–C6–C7 120°, C6–C7–N8 123°

atom x y z
C1 2.468 1.823 0.508
C2 1.825 0.741 0.074
C3 0.405 0.738 -0.397
N4 -0.412 -0.223 0.354
C5 -0.626 0.214 1.724
C6 -1.645 -0.497 -0.304
C7 -1.708 -1.424 -1.265
N8 -0.598 -2.140 -1.709
H9 3.502 1.779 0.816
H10 1.973 2.784 0.558
H11 2.334 -0.217 0.043
H12 -0.012 1.754 -0.330
H13 0.369 0.433 -1.444
H14 -1.154 -0.563 2.272
H15 0.331 0.395 2.207
H16 -1.218 1.140 1.770
H17 -2.523 0.079 -0.031
H18 -2.634 -1.601 -1.794
H19 0.136 -2.153 -1.013
H20 -0.812 -3.063 -2.044

COC(=O)[C@@H](Cc1ccc(C)cc1)C(=O)O:

Angles: C1–O2–C3 114°, O2–C3–O4 124°, O2–C3–C5 111°, O4–C3–C5 125°, C3–C5–C6 112°, C3–C5–C14 108°, C6–C5–C14 111°, C5–C6–C7 112°, C6–C7–C8 120°, C6–C7–C13 121°, C8–C7–C13 118°, C7–C8–C9 121°, C8–C9–C10 121°, C9–C10–C11 121°, C9–C10–C12 118°, C11–C10–C12 121°, C10–C12–C13 121°, C7–C13–C12 121°, C5–C14–O15 126°, C5–C14–O16 111°, O15–C14–O16 123°

atom x y z
C1 -2.425 0.176 -3.137
O2 -1.104 -0.212 -2.741
C3 -1.058 -0.955 -1.631
O4 -2.017 -1.238 -0.964
C5 0.358 -1.408 -1.344
C6 0.575 -1.675 0.153
C7 0.544 -0.401 0.955
C8 1.675 0.415 1.020
C9 1.654 1.606 1.734
C10 0.502 2.019 2.405
C11 0.471 3.321 3.153
C12 -0.623 1.199 2.341
C13 -0.606 0.007 1.625
C14 0.628 -2.647 -2.168
O15 -0.184 -3.255 -2.812
O16 1.925 -3.010 -2.092
H17 -2.301 0.730 -4.059
H18 -2.879 0.798 -2.370
H19 -3.040 -0.706 -3.295
H20 1.053 -0.637 -1.683
H21 -0.199 -2.358 0.498
H22 1.541 -2.163 0.273
H23 2.584 0.109 0.518
H24 2.545 2.219 1.779
H25 -0.273 3.300 3.947
H26 1.440 3.543 3.596
H27 0.217 4.146 2.485
H28 -1.525 1.495 2.861
H29 -1.493 -0.610 1.577
H30 2.013 -3.807 -2.629

CC(=O)COC[S@@](C)=O:

Angles: C1–C2–O3 123°, C1–C2–C4 115°, O3–C2–C4 122°, C2–C4–O5 113°, C4–O5–C6 115°, O5–C6–S7 115°, C6–S7–C8 97°, C6–S7–O9 106°, C8–S7–O9 107°

atom x y z
C1 1.046 2.247 0.967
C2 0.042 1.133 1.004
O3 -1.147 1.303 0.873
C4 0.628 -0.247 1.265
O5 -0.230 -1.299 0.863
C6 0.153 -1.950 -0.304
S7 -0.052 -0.986 -1.840
C8 -1.794 -0.623 -1.629
O9 0.698 0.284 -1.630
H10 0.543 3.207 1.029
H11 1.581 2.169 0.020
H12 1.773 2.148 1.775
H13 0.770 -0.333 2.347
H14 1.601 -0.324 0.779
H15 1.213 -2.222 -0.295
H16 -0.456 -2.849 -0.406
H17 -2.351 -1.555 -1.722
H18 -2.064 0.053 -2.435
H19 -1.950 -0.155 -0.660

CC(C)(C)C[C@@H](O)c1ccc([N+](=O)[O-])cc1:

Angles: C1–C2–C3 110°, C1–C2–C4 109°, C1–C2–C5 110°, C3–C2–C4 109°, C3–C2–C5 112°, C4–C2–C5 107°, C2–C5–C6 118°, C5–C6–O7 108°, C5–C6–C8 110°, O7–C6–C8 111°, C6–C8–C9 120°, C6–C8–C16 121°, C9–C8–C16 119°, C8–C9–C10 121°, C9–C10–C11 118°, C10–C11–N12 119°, C10–C11–C15 122°, N12–C11–C15 119°, C11–N12–O13 118°, C11–N12–O14 118°, O13–N12–O14 125°, C11–C15–C16 119°, C8–C16–C15 121°

atom x y z
C1 -1.778 -1.745 -1.866
C2 -1.004 -2.234 -0.643
C3 -1.983 -2.761 0.404
C4 -0.079 -3.373 -1.073
C5 -0.108 -1.113 -0.093
C6 -0.788 0.143 0.440
O7 -1.322 -0.166 1.722
C8 0.205 1.280 0.516
C9 0.320 2.178 -0.544
C10 1.258 3.200 -0.513
C11 2.076 3.307 0.600
N12 3.070 4.386 0.645
O13 3.791 4.452 1.630
O14 3.119 5.153 -0.305
C15 1.987 2.434 1.672
C16 1.043 1.418 1.623
H17 -2.500 -0.969 -1.609
H18 -2.332 -2.569 -2.316
H19 -1.100 -1.344 -2.623
H20 -2.537 -3.608 -0.005
H21 -1.455 -3.098 1.297
H22 -2.695 -1.999 0.710
H23 0.635 -3.035 -1.826
H24 -0.657 -4.194 -1.499
H25 0.482 -3.760 -0.222
H26 0.570 -0.807 -0.896
H27 0.518 -1.503 0.716
H28 -1.594 0.443 -0.238
H29 -1.764 0.616 2.061
H30 -0.332 2.079 -1.403
H31 1.357 3.909 -1.320
H32 2.645 2.558 2.518
H33 0.948 0.725 2.446

CS(=O)(=O)C/C(=N/O)c1ccc(N)cc1:

Angles: C1–S2–O3 108°, C1–S2–O4 108°, C1–S2–C5 105°, O3–S2–O4 120°, O3–S2–C5 106°, O4–S2–C5 109°, S2–C5–C6 116°, C5–C6–N7 112°, C5–C6–C9 120°, N7–C6–C9 128°, C6–N7–O8 114°, C6–C9–C10 122°, C6–C9–C15 120°, C10–C9–C15 118°, C9–C10–C11 121°, C10–C11–C12 121°, C11–C12–N13 121°, C11–C12–C14 119°, N13–C12–C14 121°, C12–C14–C15 121°, C9–C15–C14 121°

atom x y z
C1 3.332 0.606 -1.979
S2 2.612 -0.876 -1.353
O3 3.656 -1.842 -1.171
O4 1.479 -1.198 -2.173
C5 2.039 -0.449 0.289
C6 0.954 0.596 0.354
N7 1.427 1.790 0.281
O8 0.444 2.783 0.303
C9 -0.450 0.180 0.524
C10 -1.346 0.902 1.322
C11 -2.643 0.461 1.512
C12 -3.099 -0.708 0.895
N13 -4.389 -1.172 1.120
C14 -2.209 -1.434 0.101
C15 -0.905 -1.002 -0.071
H16 3.709 0.338 -2.963
H17 2.570 1.375 -2.051
H18 4.143 0.914 -1.326
H19 1.711 -1.403 0.699
H20 2.923 -0.118 0.829
H21 0.970 3.581 0.206
H22 -1.023 1.811 1.803
H23 -3.315 1.026 2.144
H24 -5.054 -0.467 1.389
H25 -4.752 -1.781 0.407
H26 -2.541 -2.344 -0.382
H27 -0.245 -1.573 -0.710

COC1=C[C@@H]1S(C)(=O)=O:

Angles: C1–O2–C3 112°, O2–C3–C4 153°, O2–C3–C5 141°, C4–C3–C5 66°, C3–C4–C5 62°, C3–C5–C4 51°, C3–C5–S6 119°, C4–C5–S6 117°, C5–S6–C7 103°, C5–S6–O8 108°, C5–S6–O9 108°, C7–S6–O8 108°, C7–S6–O9 108°, O8–S6–O9 120°

atom x y z
C1 2.842 -0.721 -0.363
O2 1.499 -0.996 0.059
C3 0.604 -0.402 -0.705
C4 0.254 0.330 -1.714
C5 -0.844 -0.199 -0.806
S6 -1.636 0.967 0.283
C7 -1.832 0.059 1.787
O8 -2.945 1.242 -0.237
O9 -0.712 2.036 0.528
H10 3.490 -1.248 0.327
H11 3.029 0.351 -0.317
H12 2.994 -1.083 -1.378
H13 0.428 0.944 -2.572
H14 -1.536 -0.974 -1.126
H15 -0.851 -0.216 2.162
H16 -2.338 0.726 2.482
H17 -2.444 -0.818 1.593